Computed conformers (gas phase, atoms numbered as in the SMILES, hydrogens last, ±0.4 kJ/mol):

**CCO[C@H]1C[C@H](C(F)F)SC[C@H]1C=O**

| conformer | shape | ΔE (kJ/mol) |
| --- | --- | --- |
| 1 | C1-C2-O3-C4 176°; C2-O3-C4-C5 74°; C5-C6-C7-F8 -55°; C11-C12-C13-O14 -14°; O3 on C4 axial; C7 on C6 equatorial; C13 on C12 equatorial | 0.00 |
| 2 | C1-C2-O3-C4 84°; C2-O3-C4-C5 87°; C5-C6-C7-F8 -55°; C11-C12-C13-O14 170°; O3 on C4 axial; C7 on C6 equatorial; C13 on C12 equatorial | 7.42 |
| 3 | C1-C2-O3-C4 179°; C2-O3-C4-C5 80°; C5-C6-C7-F8 178°; C11-C12-C13-O14 -14°; O3 on C4 axial; C7 on C6 equatorial; C13 on C12 equatorial | 7.42 |
| 4 | C1-C2-O3-C4 176°; C2-O3-C4-C5 81°; C5-C6-C7-F8 56°; C11-C12-C13-O14 -28°; O3 on C4 equatorial; C7 on C6 axial; C13 on C12 axial | 7.64 |
| 5 | C1-C2-O3-C4 -70°; C2-O3-C4-C5 107°; C5-C6-C7-F8 59°; C11-C12-C13-O14 -11°; O3 on C4 axial; C7 on C6 equatorial; C13 on C12 equatorial | 10.55 |

**CCO[C@H]1C[C@@H](C(F)F)SC[C@H]1C=O**

| conformer | shape | ΔE (kJ/mol) |
| --- | --- | --- |
| 1 | C1-C2-O3-C4 179°; C2-O3-C4-C5 79°; C5-C6-C7-F8 -63°; C11-C12-C13-O14 -30°; O3 on C4 equatorial; C7 on C6 equatorial; C13 on C12 axial | 0.00 |
| 2 | C1-C2-O3-C4 83°; C2-O3-C4-C5 88°; C5-C6-C7-F8 -59°; C11-C12-C13-O14 -27°; O3 on C4 equatorial; C7 on C6 equatorial; C13 on C12 axial | 4.23 |
| 3 | C1-C2-O3-C4 -82°; C2-O3-C4-C5 146°; C5-C6-C7-F8 -63°; C11-C12-C13-O14 -36°; O3 on C4 equatorial; C7 on C6 equatorial; C13 on C12 axial | 5.49 |
| 4 | C1-C2-O3-C4 179°; C2-O3-C4-C5 80°; C5-C6-C7-F8 -178°; C11-C12-C13-O14 -40°; O3 on C4 equatorial; C7 on C6 equatorial; C13 on C12 axial | 6.48 |
| 5 | C1-C2-O3-C4 -172°; C2-O3-C4-C5 167°; C5-C6-C7-F8 -178°; C11-C12-C13-O14 -93°; O3 on C4 equatorial; C7 on C6 equatorial; C13 on C12 axial | 6.76 |

**CCO[C@H]1C[C@@H](C(F)F)SC[C@@H]1C=O**

| conformer | shape | ΔE (kJ/mol) |
| --- | --- | --- |
| 1 | C1-C2-O3-C4 177°; C2-O3-C4-C5 149°; C5-C6-C7-F8 -169°; C11-C12-C13-O14 -149°; O3 on C4 axial; C7 on C6 axial; C13 on C12 axial | 0.00 |
| 2 | C1-C2-O3-C4 177°; C2-O3-C4-C5 80°; C5-C6-C7-F8 -63°; C11-C12-C13-O14 -4°; O3 on C4 equatorial; C7 on C6 equatorial; C13 on C12 equatorial | 2.39 |
| 3 | C1-C2-O3-C4 85°; C2-O3-C4-C5 87°; C5-C6-C7-F8 -63°; C11-C12-C13-O14 -10°; O3 on C4 equatorial; C7 on C6 equatorial; C13 on C12 equatorial | 6.02 |
| 4 | C1-C2-O3-C4 177°; C2-O3-C4-C5 81°; C5-C6-C7-F8 63°; C11-C12-C13-O14 -6°; O3 on C4 equatorial; C7 on C6 equatorial; C13 on C12 equatorial | 8.53 |
| 5 | C1-C2-O3-C4 -72°; C2-O3-C4-C5 114°; C5-C6-C7-F8 -60°; C11-C12-C13-O14 -6°; O3 on C4 equatorial; C7 on C6 equatorial; C13 on C12 equatorial | 8.63 |

**CCO[C@H]1C[C@](C(N)N)([N+](=O)[O-])[C@H]1C**

| conformer | shape | ΔE (kJ/mol) |
| --- | --- | --- |
| 1 | C1-C2-O3-C4 -179°; C2-O3-C4-C5 80°; C5-C6-C7-N8 175°; C6-C7-N8-H24 80°; C6-C7-N9-H26 -74°; hydrogen bond N8-H···O11 2.27 Å; hydrogen bond N9-H···O11 2.28 Å | 0.00 |
| 2 | C1-C2-O3-C4 175°; C2-O3-C4-C5 174°; C5-C6-C7-N8 -74°; C6-C7-N8-H24 176°; C6-C7-N9-H26 65°; hydrogen bond N9-H···O11 2.21 Å | 8.43 |
| 3 | C1-C2-O3-C4 -85°; C2-O3-C4-C5 167°; C5-C6-C7-N8 178°; C6-C7-N8-H24 -57°; C6-C7-N9-H26 -57°; hydrogen bond N9-H···O11 2.27 Å | 9.30 |
| 4 | C1-C2-O3-C4 -179°; C2-O3-C4-C5 74°; C5-C6-C7-N8 -73°; C6-C7-N8-H24 -70°; C6-C7-N9-H26 76° | 10.55 |
| 5 | C1-C2-O3-C4 176°; C2-O3-C4-C5 174°; C5-C6-C7-N8 42°; C6-C7-N8-H24 89°; C6-C7-N9-H26 165° | 10.76 |

**CCO[C@H]1C[C@](C(N)N)([N+](=O)[O-])[C@@H]1C**

| conformer | shape | ΔE (kJ/mol) |
| --- | --- | --- |
| 1 | C1-C2-O3-C4 179°; C2-O3-C4-C5 77°; C5-C6-C7-N8 -71°; C6-C7-N8-H24 -72°; C6-C7-N9-H26 159° | 0.00 |
| 2 | C1-C2-O3-C4 -175°; C2-O3-C4-C5 -177°; C5-C6-C7-N8 -71°; C6-C7-N8-H24 -72°; C6-C7-N9-H26 161° | 0.98 |
| 3 | C1-C2-O3-C4 80°; C2-O3-C4-C5 77°; C5-C6-C7-N8 -72°; C6-C7-N8-H24 169°; C6-C7-N9-H26 -65°; hydrogen bond N9-H···O12 2.25 Å | 4.58 |
| 4 | C1-C2-O3-C4 -174°; C2-O3-C4-C5 -178°; C5-C6-C7-N8 52°; C6-C7-N8-H24 -167°; C6-C7-N9-H26 52° | 4.80 |
| 5 | C1-C2-O3-C4 179°; C2-O3-C4-C5 -178°; C5-C6-C7-N8 -78°; C6-C7-N8-H24 169°; C6-C7-N9-H26 -72°; hydrogen bond N9-H···O11 2.24 Å | 5.32 |

**CCO[C@H]1C[C@@](C(N)N)([N+](=O)[O-])[C@H]1C**

| conformer | shape | ΔE (kJ/mol) |
| --- | --- | --- |
| 1 | C1-C2-O3-C4 180°; C2-O3-C4-C5 75°; C5-C6-C7-N8 -49°; C6-C7-N8-H24 -171°; C6-C7-N9-H26 70° | 0.00 |
| 2 | C1-C2-O3-C4 175°; C2-O3-C4-C5 172°; C5-C6-C7-N8 -46°; C6-C7-N8-H24 72°; C6-C7-N9-H26 61°; hydrogen bond N9-H···O11 2.28 Å | 2.51 |
| 3 | C1-C2-O3-C4 69°; C2-O3-C4-C5 153°; C5-C6-C7-N8 -51°; C6-C7-N8-H24 -75°; C6-C7-N9-H26 -52° | 4.67 |
| 4 | C1-C2-O3-C4 180°; C2-O3-C4-C5 75°; C5-C6-C7-N8 -163°; C6-C7-N8-H24 -169°; C6-C7-N9-H26 152°; hydrogen bond N8-H···O11 2.12 Å | 4.82 |
| 5 | C1-C2-O3-C4 -180°; C2-O3-C4-C5 74°; C5-C6-C7-N8 -175°; C6-C7-N8-H24 57°; C6-C7-N9-H26 -74° | 7.74 |